Bond lengths and angles, calculated (gas phase, atoms numbered as in the SMILES, hydrogens last)

**O=[N+]([O-])c1ccc(COCOCO)cc1**

bond,length (Å)
O1=N2,1.222
N2-O3,1.222
N2-C4,1.469
C4:C5,1.387
C5:C6,1.387
C6:C7,1.395
C7-C8,1.498
C8-O9,1.430
O9-C10,1.406
C10-O11,1.396
O11-C12,1.411
C12-O13,1.396
C7:C14,1.394
C14:C15,1.389
C15:C4,1.385

angle,value (degrees)
O1-N2-O3,124.8
O1-N2-C4,117.6
O3-N2-C4,117.6
N2-C4-C5,118.7
N2-C4-C15,118.8
C5-C4-C15,122.5
C4-C5-C6,118.3
C5-C6-C7,120.7
C6-C7-C8,120.4
C6-C7-C14,119.6
C8-C7-C14,120.0
C7-C8-O9,107.8
C8-O9-C10,112.0
O9-C10-O11,112.9

**OB(O)COCOC[SiH3]**

bond,length (Å)
O1-B2,1.358
B2-O3,1.358
B2-C4,1.578
C4-O5,1.432
O5-C6,1.397
C6-O7,1.397
O7-C8,1.427
C8-Si9,1.879

angle,value (degrees)
O1-B2-O3,120.4
O1-B2-C4,120.6
O3-B2-C4,119.0
B2-C4-O5,107.7
C4-O5-C6,113.3
O5-C6-O7,113.2
C6-O7-C8,112.8
O7-C8-Si9,107.9

**OCCCOCOCC1CCC1**

bond,length (Å)
O1-C2,1.417
C2-C3,1.521
C3-C4,1.513
C4-O5,1.429
O5-C6,1.403
C6-O7,1.395
O7-C8,1.426
C8-C9,1.510
C9-C10,1.546
C10-C11,1.543
C11-C12,1.543
C12-C9,1.551

angle,value (degrees)
O1-C2-C3,112.8
C2-C3-C4,112.8
C3-C4-O5,108.5
C4-O5-C6,113.0
O5-C6-O7,113.3
C6-O7-C8,114.5
O7-C8-C9,115.0
C8-C9-C10,115.3
C8-C9-C12,121.1
C10-C9-C12,87.7
C9-C10-C11,88.6
C10-C11-C12,88.1
C11-C12-C9,88.4

**OCCCOCOCCO**

bond,length (Å)
O1-C2,1.416
C2-C3,1.521
C3-C4,1.513
C4-O5,1.430
O5-C6,1.400
C6-O7,1.395
O7-C8,1.425
C8-C9,1.507
C9-O10,1.413

angle,value (degrees)
O1-C2-C3,112.9
C2-C3-C4,112.7
C3-C4-O5,108.7
C4-O5-C6,112.9
O5-C6-O7,113.0
C6-O7-C8,113.2
O7-C8-C9,106.7
C8-C9-O10,111.6

**OCCCOCOCF**

bond,length (Å)
O1-C2,1.417
C2-C3,1.520
C3-C4,1.513
C4-O5,1.433
O5-C6,1.383
C6-O7,1.426
O7-C8,1.382
C8-F9,1.377

angle,value (degrees)
O1-C2-C3,112.8
C2-C3-C4,113.0
C3-C4-O5,110.4
C4-O5-C6,113.9
O5-C6-O7,111.8
C6-O7-C8,113.1
O7-C8-F9,109.9

**OCCCOCOCS**

bond,length (Å)
O1-C2,1.416
C2-C3,1.521
C3-C4,1.512
C4-O5,1.430
O5-C6,1.398
C6-O7,1.403
O7-C8,1.409
C8-S9,1.813

angle,value (degrees)
O1-C2-C3,112.9
C2-C3-C4,112.7
C3-C4-O5,108.7
C4-O5-C6,113.1
O5-C6-O7,112.8
C6-O7-C8,114.2
O7-C8-S9,114.7